Calculated forces (kcal/mol/Å, ±0.2) and positions (Å), distorted molecules. Atoms in the order of the SMILES, hydrogens last

O=P(O)(O)c1ccco1

Energy above the relaxed shape: 29.8 kcal/mol

14
forces, positions
O 14.2 46.6 -23.1 1.061 1.548 -1.771
P -64.0 -89.0 39.7 0.871 0.184 -1.414
O -80.6 35.1 112.1 2.098 -0.803 -1.183
O 41.4 25.9 23.9 -0.122 -0.707 -2.425
C 10.5 -29.0 -41.1 0.012 0.043 0.180
C -28.0 -112.5 71.6 -0.425 1.069 0.925
C 2.0 -13.4 -37.7 -1.035 0.425 2.125
C 24.1 100.6 -46.2 -0.949 -0.919 1.867
O 25.0 73.0 -8.9 -0.369 -1.244 0.691
H 79.2 -28.1 -130.8 2.485 -0.907 -1.956
H -4.5 2.0 -4.7 -0.594 -0.073 -2.965
H 13.5 90.1 -21.2 -0.373 2.053 0.835
H 10.4 -2.6 -4.5 -1.605 0.884 2.928
H -43.2 -98.6 71.0 -1.240 -1.717 2.326

Bond to hydrogen, length, relaxed length, force on H away from its neighbour:
O3–H10 0.871 0.961 154.7
O4–H11 0.957 0.962 6.2
C6–H12 0.989 1.075 92.2
C7–H13 1.086 1.075 -9.9
C8–H14 0.965 1.074 128.3

CC#C/C=N\OC(=O)Cc1ccco1

Energy above the relaxed shape: 6.6 kcal/mol

23
forces, positions
C 11.4 -1.4 -5.0 2.519 1.964 -0.507
C -0.8 34.2 2.1 2.441 0.500 -0.538
C -4.3 -35.2 -4.8 2.319 -0.690 -0.522
C 3.8 -26.1 2.7 2.159 -2.107 -0.579
N 28.1 28.0 -5.8 1.042 -2.771 -0.475
O -33.1 -27.7 7.6 0.028 -1.804 -0.367
C 12.9 -5.9 0.7 -1.204 -2.426 -0.104
O 7.4 29.9 -5.6 -1.386 -3.604 0.064
C -20.0 -23.4 13.1 -2.268 -1.349 -0.080
C 6.0 10.0 5.9 -1.822 -0.024 0.334
C -23.5 24.2 -81.3 -1.730 1.167 -0.273
C 21.8 25.1 28.4 -1.185 2.100 0.624
C -5.6 6.3 -1.6 -0.944 1.393 1.768
O 10.2 -11.7 31.2 -1.358 0.112 1.586
H -15.1 -0.5 0.5 3.582 2.263 -0.404
H 1.9 -3.8 13.7 2.143 2.381 -1.461
H 4.8 -1.2 -9.6 1.935 2.348 0.342
H -12.8 12.1 2.4 3.040 -2.763 -0.702
H -2.2 -0.2 -4.4 -2.687 -1.286 -1.078
H 11.0 6.6 -11.6 -3.065 -1.738 0.596
H 10.8 -11.2 37.1 -2.044 1.401 -1.338
H -8.7 -22.2 -2.8 -0.935 3.170 0.501
H -3.9 -5.9 -12.8 -0.573 1.661 2.759

Bond to hydrogen, length, relaxed length, force on H away from its neighbour:
C1–H15 1.109 1.088 -14.6
C1–H16 1.107 1.089 -13.9
C1–H17 1.100 1.089 -10.4
C4–H18 1.105 1.081 -17.7
C9–H19 1.084 1.091 4.9
C9–H20 1.115 1.088 -17.2
C11–H21 1.135 1.074 -40.1
C12–H22 1.106 1.075 -23.1
C13–H23 1.092 1.074 -14.4

C=C(C)[SiH2]OC[SiH3]

Energy above the relaxed shape: 89.7 kcal/mol

19
forces, positions
C -90.8 25.2 30.0 0.966 -1.967 1.455
C 196.3 -171.9 -4.1 -0.098 -1.544 0.575
C 25.7 110.2 0.3 -0.019 -2.302 -0.739
Si -141.8 144.0 -1.7 -1.139 -0.364 1.004
O 8.2 -27.6 33.3 -1.162 1.047 -0.062
C 134.9 -71.5 44.7 0.035 1.716 -0.078
Si -88.6 37.1 -56.8 0.417 2.935 -1.339
H -8.7 25.3 -13.7 1.551 -2.915 1.401
H 21.3 -7.8 -35.3 0.819 -1.574 2.523
H -78.0 -50.5 -15.8 -0.919 -2.670 -0.968
H 22.3 -33.6 4.6 -0.016 -1.422 -1.473
H 11.7 -6.8 -9.9 0.787 -2.994 -0.753
H 12.3 8.2 21.2 -0.998 0.070 2.354
H 15.0 -7.0 -1.5 -2.611 -0.677 0.866
H -45.0 -3.2 -10.4 0.607 2.025 0.880
H -57.0 44.2 -6.0 1.113 0.788 -0.218
H 16.2 11.3 19.4 0.036 2.292 -2.698
H 10.8 -9.3 9.4 1.584 3.812 -1.428
H 35.0 -16.4 -7.8 -0.856 3.914 -1.117

Bond to hydrogen, length, relaxed length, force on H away from its neighbour:
C1–H8 1.115 1.085 -25.4
C1–H9 1.147 1.083 -38.3
C3–H10 0.999 1.091 92.5
C3–H11 1.146 1.092 -28.7
C3–H12 1.062 1.090 13.4
Si4–H13 1.425 1.480 23.8
Si4–H14 1.511 1.473 -13.0
C6–H15 1.158 1.094 -31.7
C6–H16 1.429 1.096 -71.1
Si7–H17 1.551 1.475 -25.7
Si7–H18 1.463 1.478 2.5
Si7–H19 1.621 1.473 -38.5